**Computed bond strengths (isolated molecules, 298.15 K, ±0.5 kcal/mol)**

C=C(C)C(N)(C#N)CO:

bond: radicals formed, bond dissociation enthalpy (kcal/mol)
C-C: C=C(C)[C](N)C#N + [CH2]O, 62.3
C-N: C=C(C)[C](C#N)CO + [NH2], 69.2
C-C: C=[C]C + N#C[C](N)CO, 81.5
C-H: [CH2]C(=C)C(N)(C#N)CO + [H], 87.4
C-H: C=C(C)C(N)(C#N)[CH]O + [H], 95.6
C-O: [CH2]C(N)(C#N)C(=C)C + [OH], 96.5
C-C: C=C(C)[C](N)CO + [C]#N, 98.8
C-C: C=[C]C(N)(C#N)CO + [CH3], 100.9
N-H: C=C(C)C([NH])(C#N)CO + [H], 103.7
O-H: C=C(C)C(N)(C#N)C[O] + [H], 106.1
C-H: [CH]=C(C)C(N)(C#N)CO + [H], 111.6

C=C(C)CC(N)(C#N)CCO:

C-C: [CH2]C(=C)C + N#C[C](N)CCO, 59.4
C-C: C=C(C)C[C](N)C#N + [CH2]CO, 72.4
C-N: C=C(C)C[C](C#N)CCO + [NH2], 77.3
C-H: [CH2]C(=C)CC(N)(C#N)CCO + [H], 87.6
C-C: [CH2]C(N)(C#N)CC(=C)C + [CH2]O, 87.6
C-H: C=C(C)[CH]C(N)(C#N)CCO + [H], 89.4
C-H: C=C(C)CC(N)(C#N)C[CH]O + [H], 92.1
C-O: [CH2]CC(N)(C#N)CC(=C)C + [OH], 93.0
C-C: C=[C]CC(N)(C#N)CCO + [CH3], 98.5
C-C: C=[C]C + [CH2]C(N)(C#N)CCO, 98.6
C-H: C=C(C)CC(N)(C#N)[CH]CO + [H], 99.2
N-H: C=C(C)CC([NH])(C#N)CCO + [H], 102.6
O-H: C=C(C)CC(N)(C#N)CC[O] + [H], 106.9
C-C: C=C(C)C[C](N)CCO + [C]#N, 108.2
C-H: [CH]=C(C)CC(N)(C#N)CCO + [H], 112.5